Calculated torsional profiles (gas phase, the rest relaxed at each angle, atoms numbered as in the SMILES, hydrogens last, from a machine-learned potential, ±0.4 kJ/mol)

N#CCC(=O)S

| C2-C3-C4-O5 angle (degrees) | energy (kJ/mol) |
| --- | --- |
| 0 | 3.1 |
| 15 | 3.3 |
| 30 | 3.7 |
| 45 | 4.6 |
| 60 | 5.1 |
| 75 | 5.0 |
| 90 | 4.5 |
| 105 | 3.9 |
| 120 | 3.2 |
| 135 | 2.0 |
| 150 | 0.8 |
| 165 | 0.2 |
| 180 | 0.0 |
| 195 | 0.2 |
| 210 | 0.8 |
| 225 | 2.0 |
| 240 | 3.2 |
| 255 | 3.9 |
| 270 | 4.5 |
| 285 | 5.0 |
| 300 | 5.1 |
| 315 | 4.6 |
| 330 | 3.7 |
| 345 | 3.3 |

C[C@@H](F)c1ccc(F)cc1

| C1-C2-C4-C5 angle (degrees) | energy (kJ/mol) |
| --- | --- |
| 0 | 4.3 |
| 15 | 4.1 |
| 30 | 4.0 |
| 45 | 3.2 |
| 60 | 1.5 |
| 75 | 0.4 |
| 90 | 0.0 |
| 105 | 0.1 |
| 120 | 0.9 |
| 135 | 2.5 |
| 150 | 4.0 |
| 165 | 4.4 |
| 180 | 4.3 |
| 195 | 4.1 |
| 210 | 4.0 |
| 225 | 3.0 |
| 240 | 1.5 |
| 255 | 0.5 |
| 270 | 0.0 |
| 285 | 0.0 |
| 300 | 0.9 |
| 315 | 2.7 |
| 330 | 4.1 |
| 345 | 4.4 |